**Calculated vibrations of COCOc1cccc(N(C)C)c1, C10H15NO2 (gas phase, harmonic)**

Vibrational wavenumbers, cm⁻¹: 37, 57, 64, 112, 128, 162, 176, 184, 204, 260, 286, 301, 359, 411, 458, 462, 475, 546, 555, 635, 656, 700, 716, 775, 848, 863, 887, 956, 977, 998, 1018, 1071, 1086, 1109, 1119, 1135, 1155, 1183, 1186, 1189, 1202, 1234, 1267, 1274, 1335, 1350, 1363, 1383, 1439, 1449, 1476, 1482, 1493, 1497, 1498, 1504, 1515, 1520, 1524, 1538, 1545, 1636, 1655, 2982, 2989, 3017, 3038, 3085, 3087, 3094, 3107, 3133, 3142, 3153, 3187, 3216, 3230, 3256
Zero-point energy: 630.4 kJ/mol
Entropy at 298.15 K (vibrations below 60 cm^-1 counted as 60): 481.6 J/(mol K)
Rotational constants (GHz): 1.209, 0.527, 0.393